Enthalpies of homolysis (computed, isolated molecules, 298.15 K, machine-learned potential, ±2 kJ/mol)

CC(=O)C1CCC(OC(F)(F)F)C1:

| bond | radicals formed | enthalpy of homolysis (kJ/mol) |
| --- | --- | --- |
| C-C | C[C]=O + FC(F)(F)OC1C[CH]CC1 | 338.8 |
| C-C | [CH3] + O=[C]C1CCC(OC(F)(F)F)C1 | 355.9 |
| C-H | CC(=O)[C]1CCC(OC(F)(F)F)C1 + [H] | 368.1 |
| C-H | [CH2]C(=O)C1CCC(OC(F)(F)F)C1 + [H] | 402.9 |
| C-H | CC(=O)C1[CH]CC(OC(F)(F)F)C1 + [H] | 407.0 |
| C-H | CC(=O)C1C[CH]C(OC(F)(F)F)C1 + [H] | 412.4 |
| C-O | CC(=O)C1C[CH]CC1 + [O]C(F)(F)F | 414.1 |
| C-H | CC(=O)C1CC[C](OC(F)(F)F)C1 + [H] | 414.2 |
| C-H | CC(=O)C1[CH]C(OC(F)(F)F)CC1 + [H] | 416.6 |
| C-O | CC(=O)C1CCC([O])C1 + F[C](F)F | 438.7 |
| C-F | CC(=O)C1CCC(O[C](F)F)C1 + [F] | 535.6 |

O=CCC=CC(=O)CBr:

| bond | radicals formed | enthalpy of homolysis (kJ/mol) |
| --- | --- | --- |
| C-Br | [CH2]C(=O)C=CCC=O + [Br] | 262.7 |
| C-C | [CH]=O + [CH2]C=CC(=O)CBr | 271.5 |
| C-H | O=C[CH]C=CC(=O)CBr + [H] | 335.1 |
| C-C | O=[C]C=CCC=O + [CH2]Br | 339.7 |
| C-H | O=[C]CC=CC(=O)CBr + [H] | 375.0 |
| C-H | O=CCC=CC(=O)[CH]Br + [H] | 385.9 |
| C-C | [CH2]C=O + [CH]=CC(=O)CBr | 393.9 |
| C-C | [CH]=CCC=O + O=[C]CBr | 401.1 |
| C-H | O=CCC=[C]C(=O)CBr + [H] | 454.1 |
| C-H | O=CC[C]=CC(=O)CBr + [H] | 454.7 |

CC(=O)CO:

| bond | radicals formed | enthalpy of homolysis (kJ/mol) |
| --- | --- | --- |
| C-H | CC(=O)[CH]O + [H] | 338.4 |
| C-C | C[C]=O + [CH2]O | 344.6 |
| C-C | [CH3] + O=[C]CO | 365.9 |
| C-O | [CH2]C(C)=O + [OH] | 378.1 |
| C-H | [CH2]C(=O)CO + [H] | 403.4 |
| O-H | CC(=O)C[O] + [H] | 450.9 |